Calculated proton affinities (isolated molecules, 298.15 K, ±2 kJ/mol)

**C#CCNC(=O)NC**

{"ion_formed": "C#CCNC(=[OH+])NC", "atom": "O", "proton_affinity_kj_per_mol": 916.5}

**C#CCNC(=O)NCN**

{"ion_formed": "C#CCNC(=[OH+])NCN", "atom": "O", "proton_affinity_kj_per_mol": 948.6}
{"ion_formed": "C#CCNC(=O)NC[NH3+]", "atom": "N", "proton_affinity_kj_per_mol": 943.5}

**C#CCNC(=O)NCS**

{"ion_formed": "C#CCNC(=[OH+])NCS", "atom": "O", "proton_affinity_kj_per_mol": 896.4}